Computed tautomers (isolated molecules, 298.15 K, ±0.5 kcal/mol)

tautomer A	tautomer B	ΔH (A to B) (kcal/mol)	ΔG (A to B) (kcal/mol)
CC(=O)c1ccccc1C	C=C(O)c1ccccc1C	11.9	11.9